A molecule relaxed and distorted: calculated positions (Å); atoms in the order of the SMILES, hydrogens last

CC(=O)C/C=C(/C)Br

2.237 eV higher:
| atom | x (Å) | y (Å) | z (Å) |
| --- | --- | --- | --- |
| C1 | 0.707 | 0.662 | 2.988 |
| C2 | 0.388 | 0.936 | 1.572 |
| O3 | 0.432 | 1.938 | 1.232 |
| C4 | 0.311 | -0.285 | 0.555 |
| C5 | -0.027 | 0.137 | -0.731 |
| C6 | -0.462 | -0.689 | -1.626 |
| C7 | -0.872 | -0.324 | -3.060 |
| Br8 | -0.691 | -2.524 | -1.323 |
| H9 | 0.779 | 1.483 | 3.608 |
| H10 | -0.184 | 0.091 | 3.424 |
| H11 | 1.506 | -0.036 | 3.137 |
| H12 | 1.248 | -0.739 | 0.690 |
| H13 | -0.457 | -0.883 | 1.080 |
| H14 | 0.125 | 1.155 | -1.044 |
| H15 | -0.213 | -0.922 | -3.834 |
| H16 | -0.682 | 0.756 | -3.172 |
| H17 | -1.861 | -0.615 | -3.253 |

Relaxed:
| atom | x (Å) | y (Å) | z (Å) |
| --- | --- | --- | --- |
| C1 | 0.663 | 0.589 | 3.025 |
| C2 | 0.449 | 0.920 | 1.573 |
| O3 | 0.403 | 2.062 | 1.174 |
| C4 | 0.305 | -0.270 | 0.643 |
| C5 | -0.046 | 0.112 | -0.756 |
| C6 | -0.479 | -0.709 | -1.709 |
| C7 | -0.837 | -0.324 | -3.104 |
| Br8 | -0.692 | -2.565 | -1.342 |
| H9 | 0.811 | 1.500 | 3.596 |
| H10 | -0.201 | 0.047 | 3.410 |
| H11 | 1.528 | -0.066 | 3.137 |
| H12 | 1.252 | -0.821 | 0.674 |
| H13 | -0.434 | -0.957 | 1.064 |
| H14 | 0.060 | 1.159 | -1.012 |
| H15 | -0.215 | -0.854 | -3.824 |
| H16 | -0.694 | 0.748 | -3.233 |
| H17 | -1.875 | -0.572 | -3.318 |